Bond lengths and angles of C[S@](=O)/N=C/C=C/B(O)O, computed (isolated molecules, atoms numbered as in the SMILES, hydrogens last):

bond,length (Å)
C1-S2,1.792
S2=O3,1.473
S2-N4,1.704
N4=C5,1.281
C5-C6,1.455
C6=C7,1.344
C7-B8,1.561
B8-O9,1.359
B8-O10,1.366

angle,value (degrees)
C1-S2-O3,106.5
C1-S2-N4,93.4
O3-S2-N4,111.2
S2-N4-C5,114.5
N4-C5-C6,120.8
C5-C6-C7,121.9
C6-C7-B8,122.4
C7-B8-O9,118.6
C7-B8-O10,123.1
O9-B8-O10,118.3